Bonds broken and formed, computed (isolated molecules, 298.15 K, bond dissociation enthalpies in kJ/mol, ±1.8 kJ/mol)

CN=C[Si](C)(C)C + hydrogen ([H][H]) → C[Si](C)(C)C=N + methane (C): ΔH -61.8 kJ/mol
  broken: N-C in CN=C[Si](C)(C)C 280.5, H-H in hydrogen ([H][H]) 435.4
  formed: N-H in C[Si](C)(C)C=N 339.7, C-H in methane (C) 438.0